## Calculated interaction energies (isolated molecules, molecules kept rigid in the shapes that they have in contact, zero with the same shapes far apart, machine-learned potential, ±0.1 kcal/mol)

### O=C1C[C@@H]1F and aniline, Nc1ccccc1, C···C

distance (Å)	energy (kcal/mol)
2.81	-3.5
3.01	-6.3
3.21	-6.9
3.41	-6.6
3.61	-5.8
3.91	-4.6
4.21	-3.6
4.71	-2.3
5.21	-1.5
6.21	-0.7
7.21	-0.4
9.21	-0.2

### hydrogen peroxide, OO and hydrogen peroxide, OO, H···O

distance (Å)	energy (kcal/mol)
1.51	-0.5
1.71	-7.5
1.91	-9.0
2.11	-8.2
2.31	-6.9
2.61	-4.8
2.91	-3.3
3.41	-1.7
3.91	-1.0
4.91	-0.4
5.91	-0.2
7.91	-0.1

### CCC(C)=N and ethane, CC, C···C

distance (Å)	energy (kcal/mol)
3.17	-0.9
3.37	-2.1
3.57	-2.4
3.77	-2.3
3.97	-1.9
4.27	-1.5
4.57	-1.0
5.07	-0.6
5.57	-0.3
6.57	-0.1
7.57	-0.1
9.57	0.0

### Sc1ccon1 and pyridine, c1ccncc1, C···N

distance (Å)	energy (kcal/mol)
2.87	-2.1
3.07	-4.5
3.27	-5.0
3.47	-4.7
3.67	-4.1
3.97	-3.2
4.27	-2.4
4.77	-1.5
5.27	-1.0
6.27	-0.5
7.27	-0.3
9.27	-0.1